Reaction enthalpies from bond strengths, computed (isolated molecules, 298.15 K, bond dissociation enthalpies in kJ/mol, ±3 kJ/mol)

O=C(O)Cc1cccnc1Cc1ccccc1 + S -> Sc1cccnc1Cc1ccccc1 + CC(=O)O
Broken: C-C in O=C(O)Cc1cccnc1Cc1ccccc1 414, S-H in S 380
Formed: C-S in Sc1cccnc1Cc1ccccc1 372, C-H in CC(=O)O 413
ΔH = 794 - 785 = 9 kJ/mol